Geometry (computed, gas phase, Å, at the energy minimum)

15
C4H7ClO3
O 0.89 0.39 2.21
H 0.84 1.22 -0.27
O -1.73 0.41 1.10
H -2.63 1.29 -0.79
C -1.13 0.58 0.07
C 0.91 -0.44 1.07
H 0.37 -1.37 1.24
O -1.71 1.12 -1.02
C 0.33 0.26 -0.16
H 1.95 -0.68 0.87
Cl -0.37 -2.06 -1.44
H -0.03 0.49 2.45
H 1.59 -0.76 -1.57
C 0.54 -0.51 -1.45
H 0.19 0.05 -2.31
SMILES: O=C(O)[C@@H](CO)CCl

15
C4H7FO3
O 1.88 0.91 -0.35
O 1.73 -0.22 1.57
H -0.19 -1.85 1.20
H -0.66 1.97 -0.71
C -0.29 0.16 0.40
H -0.71 0.58 1.32
H 0.57 0.65 -2.06
F -2.03 -1.43 0.50
C 1.20 0.34 0.47
O -0.36 0.40 -2.03
C -0.86 0.90 -0.81
H 2.68 -0.06 1.53
H -1.94 0.75 -0.83
C -0.65 -1.32 0.38
H -0.37 -1.77 -0.57
SMILES: O=C(O)[C@@H](CO)CF

17
C4H7NO5
C 0.00 -1.12 -0.77
H 1.50 -1.65 0.33
C -0.05 0.51 1.19
N -0.56 -0.62 2.01
O 0.89 2.26 -0.62
H -0.18 -1.17 -1.84
H 0.38 1.98 -2.83
C -0.42 0.27 -0.26
O -0.07 1.25 -2.38
O 0.19 -1.58 2.19
C 0.22 1.37 -1.08
H 1.03 0.52 1.32
H -1.50 0.35 -0.39
O 1.38 -1.35 -0.57
O -1.71 -0.56 2.42
H -0.50 1.41 1.58
H -0.60 -1.88 -0.28
SMILES: O=C(O)[C@@H](CO)C[N+](=O)[O-]

25
C10H11FO3
C 0.54 1.39 1.48
H -2.16 0.54 -0.37
F -0.98 4.63 1.03
H 1.02 3.41 2.11
H -2.54 3.00 -0.21
H -0.97 -2.35 -2.08
O -1.10 -1.40 -2.06
O 2.03 -3.03 0.40
H 2.13 -3.99 0.36
H 0.37 -1.27 1.57
C 1.11 -2.70 -0.52
H 0.86 -1.12 -2.68
C 0.34 2.76 1.57
H 1.75 -0.69 -0.41
O 0.59 -3.53 -1.23
C -1.47 1.16 0.18
C 0.18 -0.84 -1.87
C -0.77 3.31 0.95
H 1.40 0.95 1.96
H -1.05 -1.43 0.54
C 0.81 -1.23 -0.54
C -0.10 -0.90 0.67
C -1.69 2.53 0.26
H 0.05 0.24 -1.90
C -0.36 0.57 0.79
SMILES: O=C(O)[C@@H](CO)Cc1ccc(F)cc1